## Binding of pairs of molecules (computed, gas phase, best geometry found, against the relaxed molecules far apart, machine-learned potential, ±0.4 kJ/mol)

| pair | interaction energy (kJ/mol) | closest contact |
| --- | --- | --- |
| CCl with Clc1ccccc1 | -13.2 | H···C 2.82 Å |
| [NH4+] with C#C | -46.2 | H···C 2.18 Å |